Binding of pairs of molecules, computed (gas phase, best geometry found, against the relaxed molecules far apart, ±0.1 kcal/mol)

pair: energy gained on contact (kcal/mol)
C/C=C/[SiH3] with ethane, CC: 1.9
FC1=NCCO1 with furan, c1ccoc1: 4.4
C=CC(O)C=C with acetic acid, CC(=O)O: 9.2